Electron affinities of radicals, computed (gas phase, 298.15 K, machine-learned potential, ±2 kJ/mol)

radical: anion; electron affinity (kJ/mol)
[NH]c1ccc(C(=O)CC(=O)O)cc1: [NH-]c1ccc(C(=O)CC(=O)O)cc1; 297.2
Nc1ccc(C(=O)[CH]C(=O)O)cc1: Nc1ccc(C(=O)[CH-]C(=O)O)cc1; 308.7
Nc1ccc(C(=O)CC([O])=O)cc1: Nc1ccc(C(=O)CC(=O)[O-])cc1; 362.8
C=C[C](C(C)C)S(C)=O: C=C[C-](C(C)C)S(C)=O; 149.1
[CH2]S(=O)C(C=C)C(C)C: C=CC(C(C)C)S([CH2-])=O; 176.9
[CH2]C(=O)NCC(C)CCl: [CH2-]C(=O)NCC(C)CCl; 169.4
CC(=O)[N]CC(C)CCl: CC(=O)[N-]CC(C)CCl; 282.1
CS[CH]C(=O)OC(C)CO: CS[CH-]C(=O)OC(C)CO; 201.4
CSCC(=O)OC(C)C[O]: CSCC(=O)OC(C)C[O-]; 219.6
C=C(C)C([CH]C(N)=O)N=O: C=C(C)C([CH-]C(N)=O)N=O; 210.6
C=C(C)C(CC([NH])=O)N=O: C=C(C)C(CC([NH-])=O)N=O; 309.8